Reaction thermochemistry (computed, isolated molecules, 298.15 K, from a machine-learned potential, ±4 kJ/mol):

| reaction | type | ΔH (kJ/mol) | ΔG (kJ/mol) |
| --- | --- | --- | --- |
| COC(=O)CC(O)(O)c1ccc([N+](=O)[O-])cc1 + ClCl (chlorine) → COC(=O)CC(O)(O)c1ccc([N+](=O)[O-])cc1Cl + Cl (hydrogen chloride) | chlorination of the aromatic ring | -102.4 | -97.6 |
| COC(=O)CC(O)(O)c1ccc([N+](=O)[O-])cc1 + ClCl (chlorine) → COC(=O)CC(O)(O)c1ccc([N+](=O)[O-])c(Cl)c1 + Cl (hydrogen chloride) | chlorination of the aromatic ring | -93.0 | -90.3 |
| COC(=O)CC(O)(O)c1ccc([N+](=O)[O-])cc1 + ClCl (chlorine) → COC(=O)C(Cl)C(O)(O)c1ccc([N+](=O)[O-])cc1 + Cl (hydrogen chloride) | chlorination of a saturated carbon | -101.4 | -98.0 |
| COC(=O)CC(O)(O)c1ccc([N+](=O)[O-])cc1 + ClCl (chlorine) → O=C(CC(O)(O)c1ccc([N+](=O)[O-])cc1)OCCl + Cl (hydrogen chloride) | chlorination of a saturated carbon | -107.9 | -105.1 |
| COC(=O)CC(O)(O)c1ccc([N+](=O)[O-])cc1 + 3 [H][H] (hydrogen) → COC(=O)CC(O)(O)c1ccc(N)cc1 + 2 O (water) | reduction of the nitro group with hydrogen | -458.2 | -445.5 |
| COC(=O)CC(O)(O)c1ccc([N+](=O)[O-])cc1 + O (water) → CO (methanol) + O=C(O)CC(O)(O)c1ccc([N+](=O)[O-])cc1 | hydrolysis of the C(=O)-O bond | 23.3 | 17.4 |
| COC(=O)CC(O)(O)c1ccc([N+](=O)[O-])cc1 + C (methane) → CC(O)(O)c1ccc([N+](=O)[O-])cc1 + COC(C)=O (methyl acetate) | exchange of groups with methane | 18.3 | 3.0 |
| COC(=O)CC(O)(O)c1ccc([N+](=O)[O-])cc1 + O[N+](=O)[O-] (nitric acid) → COC(=O)CC(O)(O)c1ccc([N+](=O)[O-])cc1[N+](=O)[O-] + O (water) | nitration of the aromatic ring with nitric acid | -94.4 | -86.1 |